Conformers, computed (gas phase, atoms numbered as in the SMILES, hydrogens last, machine-learned potential, ±0.1 kcal/mol)

CC(C)(C)[C@@H]1CCC[C@H](S(C)(=O)=O)C1:

| conformer | shape | relative energy (kcal/mol) |
| --- | --- | --- |
| 1 | C1-C2-C5-C6 63°; C8-C9-S10-C11 61°; C2 on C5 equatorial; S10 on C9 equatorial | 0.00 |
| 2 | C1-C2-C5-C6 62°; C8-C9-S10-C11 174°; C2 on C5 equatorial; S10 on C9 equatorial | 0.08 |
| 3 | C1-C2-C5-C6 175°; C8-C9-S10-C11 58° | 4.96 |
| 4 | C1-C2-C5-C6 175°; C8-C9-S10-C11 171° | 5.39 |

Cc1[nH]c(CCO)nc1NN:

| conformer | shape | relative energy (kcal/mol) |
| --- | --- | --- |
| 1 | N3-C4-C5-C6 51°; C4-C5-C6-O7 -66°; C5-C6-O7-H20 179°; N8-C9-N10-N11 -48°; C9-N10-N11-H22 31°; hydrogen bond N3-H···O7 2.22 Å | 0.00 |
| 2 | N3-C4-C5-C6 147°; C4-C5-C6-O7 64°; C5-C6-O7-H20 -55°; N8-C9-N10-N11 -14°; C9-N10-N11-H22 87°; hydrogen bond O7-H···N8 2.01 Å | 0.25 |
| 3 | N3-C4-C5-C6 153°; C4-C5-C6-O7 64°; C5-C6-O7-H20 -56°; N8-C9-N10-N11 114°; C9-N10-N11-H22 160°; hydrogen bond O7-H···N8 2.03 Å | 0.51 |

CS(=O)(=O)N1CCN([N+](=O)[O-])CC1:

| conformer | shape | relative energy (kcal/mol) |
| --- | --- | --- |
| 1 | C1-S2-N5-C6 71°; C7-N8-N9-O10 26° | 0.00 |
| 2 | C1-S2-N5-C6 70°; C7-N8-N9-O10 159° | 0.23 |
| 3 | C1-S2-N5-C6 142°; C7-N8-N9-O10 -158° | 1.62 |
| 4 | C1-S2-N5-C6 -142°; C7-N8-N9-O10 -157° | 2.20 |
| 5 | C1-S2-N5-C6 -76°; C7-N8-N9-O10 -23° | 5.52 |

C/C(CCCO)=N/O:

| conformer | shape | relative energy (kcal/mol) |
| --- | --- | --- |
| 1 | C1-C2-C3-C4 80°; C2-C3-C4-C5 61°; C3-C4-C5-O6 60°; C4-C5-O6-H18 -76°; C2-N7-O8-H19 -178°; hydrogen bond O6-H···O8 2.01 Å | 0.00 |
| 2 | C1-C2-C3-C4 -104°; C2-C3-C4-C5 56°; C3-C4-C5-O6 58°; C4-C5-O6-H18 174°; C2-N7-O8-H19 178° | 2.43 |